## Torsional energies (calculated, gas phase, the rest relaxed at each angle, atoms numbered as in the SMILES, hydrogens last, from a machine-learned potential, ±0.4 kJ/mol)

### COc1cccnc1Cl

| C1-O2-C3-C4 angle (degrees) | energy (kJ/mol) |
| --- | --- |
| 0 | 0.0 |
| 60 | 11.4 |
| 120 | 11.5 |
| 180 | 21.5 |
| 240 | 11.5 |
| 300 | 11.4 |

### N#CCCN=O

| C2-C3-C4-N5 angle (degrees) | energy (kJ/mol) |
| --- | --- |
| 0 | 20.8 |
| 60 | 1.7 |
| 120 | 9.4 |
| 180 | 0.0 |
| 240 | 9.4 |
| 300 | 1.7 |

### C=C(C=O)[C@@H]1CO1

| C1-C2-C3-O4 angle (degrees) | energy (kJ/mol) |
| --- | --- |
| 0 | 14.5 |
| 60 | 28.8 |
| 120 | 23.0 |
| 180 | 0.0 |
| 240 | 24.4 |
| 300 | 26.9 |